Heats of reaction (computed, gas phase, 298.15 K, machine-learned potential, ±0.5 kcal/mol)

| reaction | ΔH (kcal/mol) | ΔG (kcal/mol) | log10 K |
| --- | --- | --- | --- |
| CSSCCF + [H][H] (hydrogen) ⇌ CS (methanethiol) + FCCS | -4.7 | -7.9 | 5.8 |
| CC(=O)c1ncncn1 + CN (methylamine) ⇌ CN=C(C)c1ncncn1 + O (water) | -2.8 | -1.4 | 1.1 |